Calculated conformers of CS(=O)(=O)[C@H]1CC[C@H]2CCC[C@](O)(NS(=O)(=O)C3CCC3)[C@H]2C1 (isolated molecules, atoms numbered as in the SMILES, hydrogens last, from a machine-learned potential, ±0.1 kcal/mol)

conformer,shape,energy above the lowest (kcal/mol)
1,C1-S2-C5-C6 62°; C11-C12-O13-H39 -62°; C11-C12-N14-S15 76°; C12-N14-S15-O16 -134°; N14-S15-C18-C19 47°; hydrogen bond O13-H···O17 1.95 Å,0.00
2,C1-S2-C5-C6 -68°; C11-C12-O13-H39 -66°; C11-C12-N14-S15 65°; C12-N14-S15-O16 14°; N14-S15-C18-C19 -169°; hydrogen bond O13-H···O16 2.00 Å,1.50
3,C1-S2-C5-C6 -55°; C11-C12-O13-H39 -60°; C11-C12-N14-S15 72°; C12-N14-S15-O16 -127°; N14-S15-C18-C19 -70°; hydrogen bond O13-H···O17 1.94 Å,1.60
4,C1-S2-C5-C6 64°; C11-C12-O13-H39 -68°; C11-C12-N14-S15 65°; C12-N14-S15-O16 14°; N14-S15-C18-C19 -71°; hydrogen bond O13-H···O16 2.00 Å,1.70
5,C1-S2-C5-C6 168°; C11-C12-O13-H39 -58°; C11-C12-N14-S15 92°; C12-N14-S15-O16 -25°; N14-S15-C18-C19 65°; hydrogen bond O13-H···O16 2.00 Å,3.53